Tree cut from cubic boron nitride, B6H22N6, heated, 1.5 ps at each temperature, computed:

temperature (K): 300, 700, 1100, 1600, 2200
bonds left from before heating: 100%, 100%, 100%, 100%, 100%
pieces: 1, 1, 1, 1, 1
outcome: holds its shape, bends but holds, bends but holds, bends but holds, holds its shape